# Isomers (computed, gas phase, 298.15 K)

## C13H18N6O2 (±1.3 kJ/mol)

isomer                                        enthalpy above the lowest of these (kJ/mol)
Cc1onc([C@@H](N)CO)c1[C@H](C)C/C=N/c1cnncn1   0.0
Cc1onc([C@@H](N)CO)c1[C@@H](C)C/C=N\c1cnncn1  11.8
Cc1onc([C@@H](N)CO)c1[C@@H](C)C/C=N/c1cnncn1  0.1
Cc1onc([C@@H](N)CO)c1[C@H](C)C/C=N\c1cnncn1   14.3

## C8H15BrOSi (±0.9 kJ/mol)

isomer                          enthalpy above the lowest of these (kJ/mol)
C=C[C@@H](O/C=C/Br)[Si](C)(C)C  5.5
C=C[C@@H](O/C=C\Br)[Si](C)(C)C  0.0

## C11H12O2S (±1 kJ/mol)

isomer                           enthalpy above the lowest of these (kJ/mol)
CS[C@@H]1C[C@H](c2ccccc2)OC1=O   5.6
CS[C@@H]1C[C@@H](c2ccccc2)OC1=O  0.0

## C9H15O2P (±0.9 kJ/mol)

isomer                        enthalpy above the lowest of these (kJ/mol)
C=C[C@@H](O/C=C/P(C)C)C(C)=O  0.0
C=C[C@@H](O/C=C\P(C)C)C(C)=O  9.8

## C8H11BrO3 (±2 kJ/mol)

isomer                       enthalpy above the lowest of these (kJ/mol)
C=C[C@@H](CC(C)=O)OC(=O)CBr  18.7
C=C[C@@H](Br)OC(=O)CCC(C)=O  0.0

## C9H16O2S2 (±1 kJ/mol)

isomer                            enthalpy above the lowest of these (kJ/mol)
C=C[C@@H]1CCCCS[C@@H]1S(C)(=O)=O  3.5
C=C[C@@H]1CCCCS[C@H]1S(C)(=O)=O   0.0

## C8H11FN2O (±2 kJ/mol)

isomer                  enthalpy above the lowest of these (kJ/mol)
CNNc1cccc(OCF)c1        140.6
N[C@@](O)(CF)Cc1ccncc1  0.0

## C16H22N2O (±1.2 kJ/mol)

isomer                                       enthalpy above the lowest of these (kJ/mol)
O=C(Cc1ccccc1)[C@@H]1CCN[C@@H]2CCN[C@@H]2C1  0.0
O=C(Cc1ccccc1)[C@@H]1CCN[C@H]2CCN[C@H]2C1    0.7
O=C(Cc1ccccc1)[C@@H]1CCN[C@H]2CCN[C@@H]2C1   3.3
O=C(Cc1ccccc1)[C@@H]1CCN[C@@H]2CCN[C@H]2C1   3.6